**Acidities (calculated, isolated molecules, 298.15 K, machine-learned potential, ±1.9 kJ/mol)**

**Fc1cc(S)on1**

ion formed,atom,deprotonation enthalpy (kJ/mol)
Fc1cc([S-])on1,S,1341.1

**COCc1cnc[nH]1**

ion formed,atom,deprotonation enthalpy (kJ/mol)
COCc1cnc[n-]1,N,1446.3